## Calculated electron affinities of radicals (gas phase, 298.15 K, ±0.02 eV)

radical: anion; electron affinity (eV)
CNC1CN[C](C(=O)OC)C1: CNC1CN[C-](C(=O)OC)C1; 0.837
C[N]C1CNC(C(=O)OC)C1: C[N-]C1CNC(C(=O)OC)C1; 1.076
CNC1C[N]C(C(=O)OC)C1: CNC1C[N-]C(C(=O)OC)C1; 1.123
[NH]Cc1cc2ccc(C3CC3)cc2o1: [NH-]Cc1cc2ccc(C3CC3)cc2o1; 1.191
CC#CCC(=NC[CH]C#N)OC: CC#CCC(=NC[CH-]C#N)OC; 1.603
[CH2]S(=O)C1CCC1c1cccs1: [CH2-]S(=O)C1CCC1c1cccs1; 1.846
CS(=O)[C]1CCC1c1cccs1: CS(=O)[C-]1CCC1c1cccs1; 1.857
C#CCC=CO[C](C=C)S(C)(=O)=O: C#CCC=CO[C-](C=C)S(C)(=O)=O; 2.168
C#CCC=COC(C=C)S([CH2])(=O)=O: C#CCC=COC(C=C)S([CH2-])(=O)=O; 2.592
C=COC(=O)[CH]C=O: C=COC(=O)[CH-]C=O; 2.930
O=C([CH]C(O)CO)C[N+](=O)[O-]: O=C([CH-]C(O)CO)C[N+](=O)[O-]; 3.123
[O]CC(O)CC(=O)C[N+](=O)[O-]: O=C(CC(O)C[O-])C[N+](=O)[O-]; 3.225
[CH2]S(=O)(=O)c1cc(C#N)cc(C(=O)O)n1: [CH2-]S(=O)(=O)c1cc(C#N)cc(C(=O)O)n1; 3.312
[C]#CCC=COC(C=C)S(C)(=O)=O: [C-]#CCC=COC(C=C)S(C)(=O)=O; 3.355
[O]C(CO)CC(=O)C[N+](=O)[O-]: O=C(CC([O-])CO)C[N+](=O)[O-]; 3.384
C[Si](C)(C)C=CC1=N[N]N=N1: C[Si](C)(C)C=Cc1nn[n-]n1; 3.884
CS(=O)(=O)c1cc(C#N)cc(C([O])=O)n1: CS(=O)(=O)c1cc(C#N)cc(C(=O)[O-])n1; 4.480